## Bond dissociation enthalpies (computed, gas phase, 298.15 K, some bonds left out, ±2 kJ/mol)

### CC(C)C(=O)C=O

bond	radicals formed	bond dissociation enthalpy (kJ/mol)
C-C	CC(C)[C]=O + formyl radical ([CH]=O)	302
C-C	methyl radical ([CH3]) + C[CH]C(=O)C=O	327
C-C	isopropyl radical (C[CH]C) + O=[C]C=O	342
C-H	C[C](C)C(=O)C=O + hydrogen atom ([H])	365
C-H	CC(C)C(=O)[C]=O + hydrogen atom ([H])	369
C-H	[CH2]C(C)C(=O)C=O + hydrogen atom ([H])	423

### CCC(=O)C(=O)N(C)C

bond	radicals formed	bond dissociation enthalpy (kJ/mol)
C-C	CC[C]=O + CN(C)[C]=O	313
C-C	methyl radical ([CH3]) + [CH2]C(=O)C(=O)N(C)C	349
C-C	ethyl radical ([CH2]C) + CN(C)C(=O)[C]=O	350
C-H	C[CH]C(=O)C(=O)N(C)C + hydrogen atom ([H])	376
C-N	CCC(=O)[C]=O + C[N]C	378
C-N	CCC(=O)C(=O)[N]C + methyl radical ([CH3])	380
C-H	[CH2]N(C)C(=O)C(=O)CC + hydrogen atom ([H])	387
C-H	[CH2]CC(=O)C(=O)N(C)C + hydrogen atom ([H])	426

### CCC(=O)C(=O)[Si](C)(C)C

bond	radicals formed	bond dissociation enthalpy (kJ/mol)
C-C	CC[C]=O + C[Si](C)(C)[C]=O	276
C-Si	CCC(=O)[C]=O + C[Si](C)C	326
C-C	ethyl radical ([CH2]C) + C[Si](C)(C)C(=O)[C]=O	331
C-C	methyl radical ([CH3]) + [CH2]C(=O)C(=O)[Si](C)(C)C	349
C-Si	CCC(=O)C(=O)[Si](C)C + methyl radical ([CH3])	374
C-H	C[CH]C(=O)C(=O)[Si](C)(C)C + hydrogen atom ([H])	375
C-H	[CH2][Si](C)(C)C(=O)C(=O)CC + hydrogen atom ([H])	425
C-H	[CH2]CC(=O)C(=O)[Si](C)(C)C + hydrogen atom ([H])	426

### CCC(=O)C(=O)c1ccc(N)cc1

bond	radicals formed	bond dissociation enthalpy (kJ/mol)
C-C	CC[C]=O + Nc1ccc([C]=O)cc1	304
C-C	ethyl radical ([CH2]C) + Nc1ccc(C(=O)[C]=O)cc1	342
C-C	methyl radical ([CH3]) + [CH2]C(=O)C(=O)c1ccc(N)cc1	350
C-H	C[CH]C(=O)C(=O)c1ccc(N)cc1 + hydrogen atom ([H])	376
N-H	CCC(=O)C(=O)c1ccc([NH])cc1 + hydrogen atom ([H])	388
C-C	CCC(=O)[C]=O + Nc1cc[c]cc1	418
C-H	[CH2]CC(=O)C(=O)c1ccc(N)cc1 + hydrogen atom ([H])	427
C-N	CCC(=O)C(=O)c1cc[c]cc1 + amino radical ([NH2])	446
C-H	CCC(=O)C(=O)c1[c]cc(N)cc1 + hydrogen atom ([H])	469
C-H	CCC(=O)C(=O)c1c[c]c(N)cc1 + hydrogen atom ([H])	474

### CN(C)C(=O)C(N)=O

bond	radicals formed	bond dissociation enthalpy (kJ/mol)
C-C	CN(C)[C]=O + N[C]=O	339
C-N	methyl radical ([CH3]) + C[N]C(=O)C(N)=O	384
C-H	[CH2]N(C)C(=O)C(N)=O + hydrogen atom ([H])	387
C-N	C[N]C + NC(=O)[C]=O	400
C-N	CN(C)C(=O)[C]=O + amino radical ([NH2])	423
N-H	CN(C)C(=O)C([NH])=O + hydrogen atom ([H])	485

### CN(C)C(=O)C=O

bond	radicals formed	bond dissociation enthalpy (kJ/mol)
C-C	CN(C)[C]=O + formyl radical ([CH]=O)	309
C-H	CN(C)C(=O)[C]=O + hydrogen atom ([H])	369
C-N	C[N]C + O=[C]C=O	377
C-N	methyl radical ([CH3]) + C[N]C(=O)C=O	382
C-H	[CH2]N(C)C(=O)C=O + hydrogen atom ([H])	385

### COC(=O)C(=O)C(=O)OC

bond	radicals formed	bond dissociation enthalpy (kJ/mol)
C-C	CO[C]=O + COC(=O)[C]=O	323
C-O	methoxy radical (C[O]) + COC(=O)C(=O)[C]=O	376
C-H	[CH2]OC(=O)C(=O)C(=O)OC + hydrogen atom ([H])	418

### COC(=O)C(=O)C(=O)P(C)C

bond	radicals formed	bond dissociation enthalpy (kJ/mol)
C-P	COC(=O)C(=O)[C]=O + C[P]C	242
C-C	COC(=O)[C]=O + CP(C)[C]=O	271
C-P	COC(=O)C(=O)C(=O)[P]C + methyl radical ([CH3])	308
C-C	CO[C]=O + CP(C)C(=O)[C]=O	314
C-O	methoxy radical (C[O]) + CP(C)C(=O)C(=O)[C]=O	373
C-H	[CH2]P(C)C(=O)C(=O)C(=O)OC + hydrogen atom ([H])	409
C-H	[CH2]OC(=O)C(=O)C(=O)P(C)C + hydrogen atom ([H])	420